Computed conformers of CCO[C@@H]1NCCC[C@@H]2CC[C@@H]21 (gas phase, atoms numbered as in the SMILES, hydrogens last, machine-learned potential, ±0.4 kJ/mol)

{"conformer": "1", "shape": "C1-C2-O3-C4 -178°; C2-O3-C4-N5 -69°", "delta_e_kj_per_mol": 0.0}
{"conformer": "2", "shape": "C1-C2-O3-C4 -175°; C2-O3-C4-N5 -68°", "delta_e_kj_per_mol": 3.6}
{"conformer": "3", "shape": "C1-C2-O3-C4 179°; C2-O3-C4-N5 -67°", "delta_e_kj_per_mol": 10.2}
{"conformer": "4", "shape": "C1-C2-O3-C4 112°; C2-O3-C4-N5 -61°", "delta_e_kj_per_mol": 15.6}
{"conformer": "5", "shape": "C1-C2-O3-C4 75°; C2-O3-C4-N5 -121°", "delta_e_kj_per_mol": 16.4}